Computed vibrations of CN[C@@]12CC[C@@H]1CC[C@H]2Cc1cnnc2c1[C@@H](N(C)C)C2, C17H26N4 (isolated molecules, harmonic):

Vibrational wavenumbers, cm⁻¹: 38, 54, 68, 74, 92, 110, 116, 145, 152, 184, 196, 215, 236, 244, 260, 279, 295, 308, 316, 336, 362, 389, 410, 419, 471, 487, 521, 526, 535, 586, 597, 613, 652, 672, 705, 739, 755, 770, 805, 832, 850, 863, 885, 900, 919, 927, 938, 948, 975, 983, 1002, 1010, 1020, 1039, 1053, 1068, 1071, 1079, 1087, 1109, 1118, 1122, 1135, 1140, 1164, 1168, 1182, 1188, 1192, 1196, 1203, 1213, 1222, 1232, 1235, 1250, 1251, 1257, 1264, 1292, 1308, 1319, 1321, 1328, 1335, 1361, 1362, 1378, 1397, 1405, 1441, 1445, 1456, 1470, 1472, 1482, 1486, 1490, 1495, 1498, 1504, 1506, 1508, 1510, 1518, 1526, 1543, 1612, 1662, 2961, 2971, 2982, 3012, 3033, 3043, 3046, 3051, 3066, 3071, 3074, 3078, 3080, 3086, 3087, 3095, 3098, 3104, 3108, 3116, 3126, 3128, 3134, 3138, 3159, 3469
Zero-point energy: 259.8 kcal/mol
Entropy at 298.15 K (vibrations below 60 cm^-1 counted as 60): 593.9 J/(mol K)
Rotational constants (GHz): 0.464, 0.262, 0.202